# Geometry (computed, isolated molecules, Å, at the energy minimum)

39
C16H18N4S
H 3.1302 -1.7009 1.1849
H 3.4379 0.5996 2.0187
H -0.5537 -4.5442 -1.8931
H -3.9557 -1.9400 -1.8808
H -3.0037 -4.2204 -2.0077
N -2.7753 2.0624 1.1142
N -1.5603 -0.4027 1.3849
H 0.7454 2.9021 -1.0537
C -1.5015 1.9008 0.7839
H 2.7437 -1.0955 -0.4184
N -0.7958 2.9693 0.3717
C 1.2866 1.7197 0.6643
H 3.2646 2.5406 0.5098
H 4.4579 0.3449 0.6129
H -2.4566 0.0134 -1.6379
C -0.9728 -3.5495 -1.8347
S 0.4054 0.2307 -1.4590
C -0.8977 0.6138 0.8860
C 2.6701 -0.8706 0.6479
N -2.8482 -0.2425 1.7541
H 1.1192 -0.6353 2.1283
H 0.9417 -2.5854 -1.6448
H -4.4169 1.0508 1.8465
H 1.0872 3.8362 0.4053
C 2.7505 1.6116 0.2532
C 0.6136 2.9279 0.0307
C 3.4203 0.4251 0.9386
C 0.5043 0.4198 0.3897
H 1.2484 1.8483 1.7534
H 2.8184 1.4966 -0.8316
C -0.1304 -2.4531 -1.6933
C -2.0475 -0.9864 -1.6927
C -2.3499 -3.3665 -1.9005
C -3.3746 0.9561 1.5739
C -0.6665 -1.1675 -1.6146
H 0.6589 -1.6824 0.8110
H -1.3138 3.8273 0.2860
C 1.2025 -0.7688 1.0448
C -2.8859 -2.0852 -1.8318

Structure: c1ccc(S[C@@]23CCCC[C@H]2CNc2ncnnc23)cc1

51
C14H29BN2O3S2
H -2.9510 -0.0566 -4.2342
O 1.2752 5.1574 -2.3868
S -1.9191 -1.1998 -2.4672
N 2.3037 -3.8618 2.4081
H 2.4032 -4.8486 2.2164
H -2.0973 -0.7050 0.3965
H -0.3171 0.4262 -1.8041
C 3.2117 -1.9185 3.5457
H 4.3812 -3.4283 2.5592
N 0.5371 -1.5995 2.3076
H -2.8148 1.5738 0.7739
S 1.6391 -0.6649 0.0064
C -3.7838 0.9044 -0.9848
H -0.7764 0.4150 0.6965
H 0.4830 -2.4454 2.8679
H -1.5616 2.3582 -1.8842
H 1.5702 2.8829 -3.1086
H 2.3651 -1.8691 4.2319
C -0.6020 2.9944 -0.1026
H 4.0829 -1.5216 4.0678
H 3.5899 -3.9870 4.0421
H 1.0444 5.9511 -1.9032
H -0.1746 -2.2207 -0.2973
C -2.4997 1.3006 -0.2391
C -1.8426 2.5409 -0.8469
H -4.5890 1.5660 -0.6558
H 1.3409 -3.5914 0.5794
H 2.6510 -0.0519 2.5927
C -1.5325 0.1265 -0.0382
C 3.4579 -3.3679 3.1555
H 3.0499 -3.1096 0.5509
H -0.8436 3.2600 0.9261
C 0.2620 -1.4259 -0.9052
C 1.7598 -1.6777 1.5097
H -1.7908 0.9567 -3.4095
H -3.8033 1.9957 -2.8469
C -2.6216 0.2701 -3.2484
O -0.0517 4.1676 -0.7049
C -3.7794 0.9544 -2.5149
H 0.6575 -1.8819 -1.8107
C 2.1363 -3.1244 1.1611
H -4.7176 0.5079 -2.8492
O 0.9737 2.8160 -2.3619
B 0.7280 4.0446 -1.8097
H -0.2791 -1.5896 1.7104
H -4.0630 -0.1017 -0.6663
C -0.8059 -0.3937 -1.2701
H 0.1552 2.2104 -0.0848
H -2.5640 3.3620 -0.8552
H 3.8055 -1.0303 1.6741
C 2.9172 -1.0701 2.3109

Structure: N[C@@]1(SC[C@@H]2C[C@@H](CCOB(O)O)CCCS2)CCCNC1

51
C14H29BN2O3S2
H 0.3767 -0.7557 -1.1077
H -4.2528 3.2032 0.4730
O 5.0216 -1.1560 0.0037
H 2.2919 0.3855 -1.0374
H -5.1641 0.2332 -1.2561
H -2.5947 2.1270 -2.9190
B 6.2704 -0.9754 0.5102
O 7.1368 -2.0318 0.5786
H -4.3084 3.8612 -3.1781
C -3.5775 1.9630 -2.4698
C 0.4339 -1.2646 -0.1422
C 2.7706 -0.4834 -0.5784
S -0.8093 -1.3960 2.3789
H -2.9163 -0.8378 0.6229
O 6.6664 0.2522 0.9568
C -2.0775 -1.0794 -0.0299
H 7.5642 0.2332 1.2898
H -1.6593 2.3122 -0.5051
H 3.4123 -2.1730 1.3751
C 1.6511 -2.7446 2.4217
H 1.7170 -0.2609 1.2633
C -3.3802 1.2052 -1.1546
H 0.2991 -2.3282 -0.3587
H -2.1366 -2.1506 -0.2290
C 0.1415 -2.9363 2.3318
C -2.6700 2.1149 -0.1422
S -2.3112 -0.2329 -1.6168
H -0.6613 0.3150 0.7883
H 2.3098 -3.1102 0.4013
H 2.9089 -1.2205 -1.3745
C 1.8167 -1.0305 0.4885
C -4.2664 3.3052 -2.2396
N -3.3397 3.3871 0.0741
H -2.5226 4.3689 -1.5546
C -0.7536 -0.7662 0.6672
H -4.5767 0.3443 0.2610
H 4.0560 0.4464 0.8883
H -0.2134 -3.4695 3.2139
H 2.0941 -3.6918 2.7422
H -4.0356 5.0452 -0.9700
H -0.1482 -3.5332 1.4667
H 6.7466 -2.8326 0.2282
C 2.3564 -2.3049 1.1427
C -3.5184 4.1101 -1.1821
C 4.1345 -0.0377 -0.0878
H -2.5836 1.6003 0.8176
H 4.5629 0.6868 -0.7811
H -5.2918 3.1391 -1.9071
N -4.6725 0.8431 -0.6147
H 1.8500 -2.0195 3.2139
H -4.1480 1.3411 -3.1633

Structure: N[C@@]1(SC[C@@H]2C[C@H](CCOB(O)O)CCCS2)CCCNC1

36
C14H12F2N4O3S
N -2.6976 4.2398 2.8677
H 4.8274 -0.7916 0.4291
H -0.7704 0.0966 -1.4939
O 3.2735 0.3679 0.9376
C -3.8317 3.7694 3.3901
H 0.0580 -6.1049 -2.8638
C 0.5744 -0.8325 -0.0607
C -2.0711 3.4307 2.0510
H -4.3564 4.4302 4.0655
H -0.0480 -1.7167 0.0116
C -0.5624 1.5405 0.0965
H -4.1187 0.8099 2.1201
O 1.2063 -1.5853 -2.3113
C -0.0359 0.4115 -0.7547
H 3.7105 -1.1006 -1.7590
H 0.1737 1.8311 0.8508
F 1.3305 1.0159 -2.7412
H 1.9675 1.2720 -0.8575
N -4.3791 2.5780 3.1649
H 0.9989 -0.5934 0.9113
O -2.3750 0.0918 0.6175
C 3.7795 -0.4922 0.2557
C 1.6715 -0.8623 -1.1484
C 1.3189 0.6122 -1.4306
C -2.5094 2.1528 1.7139
C 3.1056 -1.2429 -0.8572
C 0.3914 -5.1367 -2.5283
C -3.7069 1.7876 2.3291
C -1.8492 1.1718 0.7905
H -0.7407 2.4376 -0.5030
H 3.1697 -2.3056 -0.6108
S 0.2569 -3.7259 -3.5126
N 1.2736 -3.6302 -1.1575
F -0.9466 3.9088 1.5348
C 0.9900 -2.8904 -2.1846
N 0.9214 -4.9446 -1.3627

Structure: O=CC[C@@]1(Oc2nncs2)C[C@@H](CC(=O)c2cncnc2F)[C@@H]1F

36
C14H12F2N4O3S
H -1.4025 -1.9352 -1.5878
C 0.2383 -1.7132 0.7202
S -3.8372 -3.9651 1.3910
C 3.3739 4.8880 -1.6435
N -2.1382 -5.1532 -0.1097
H 2.4776 -0.0012 0.1193
H -1.3029 0.1028 2.1821
H -3.1522 0.4815 -0.7479
N 3.4757 3.6478 -2.1270
F -1.1475 1.2743 0.5573
H -3.7475 -6.2946 0.5640
O 1.4912 2.2044 1.9076
C 1.7668 1.8896 0.7698
N -1.6743 -3.8641 0.0133
C 2.3636 2.9184 -0.1395
H 0.7689 -2.1149 -0.1394
H -0.8186 -0.2598 -1.4789
H 1.0749 0.5562 -0.7440
C -1.1808 -1.1862 0.4136
C -1.5101 -0.9918 -1.0578
O -2.2670 -1.8642 1.0779
C -0.8403 0.0903 1.1982
H 1.0882 -0.2686 2.2041
C 2.9729 2.7047 -1.3723
C -3.2379 -5.3454 0.5457
N 2.8257 5.2504 -0.4870
C -2.9190 -0.4785 -1.2360
H 0.2305 -2.4579 1.5109
C -2.4522 -3.1463 0.7607
F 3.0901 1.4707 -1.8495
H 1.8749 4.5112 1.1971
C 2.3298 4.2569 0.2495
H 3.7825 5.6758 -2.2603
C 1.5114 0.4923 0.2530
O -3.7588 -1.0733 -1.8659
C 0.6500 -0.3019 1.2112

Structure: O=CC[C@@]1(Oc2nncs2)C[C@@H](CC(=O)c2cncnc2F)[C@H]1F

36
C14H12F2N4O3S
H 0.4925 -1.2677 0.4263
F 0.4459 -3.4861 1.6638
C -0.5754 -1.3253 0.1977
H -0.7427 1.7667 -4.0207
H -2.0003 -0.3589 -1.1037
N 2.4387 0.6709 -0.7941
H 0.8890 -0.7361 -1.9833
H -2.2679 -0.7546 3.9390
S 3.6769 2.6238 -1.9055
C 2.2847 1.6223 -1.6642
C -0.0893 -0.2848 -2.1180
H -1.3100 1.8683 -0.3120
N 0.1135 -3.6993 3.8551
C -1.3610 -1.1379 1.4703
H -0.2780 -3.7972 5.8699
O 1.1989 1.8927 -2.3768
O -2.2644 -0.3309 1.5460
C -0.5244 1.1729 -0.5849
H 5.4648 1.7728 -0.4235
C -0.9441 -0.2965 -0.8450
C -0.0492 1.2501 -2.0534
C -0.1545 -3.0375 2.7580
C -1.2610 3.3689 -2.7253
H 0.2947 1.2424 0.1232
H -2.0196 1.4019 -2.8930
H -1.9231 3.8699 -3.4538
C -1.5866 -1.5939 3.9070
F -0.6657 -0.8217 -3.2520
C 4.4433 1.6209 -0.7312
N 3.7015 0.6763 -0.2475
H -0.7505 -2.3402 -0.1689
C -0.4960 -3.2596 4.9578
N -1.3399 -2.2355 5.0486
C -1.0497 1.8986 -2.9807
C -1.0127 -1.9435 2.6854
O -0.7784 3.9877 -1.8105

Structure: O=CC[C@@]1(Oc2nncs2)C[C@H](CC(=O)c2cncnc2F)[C@H]1F